Castle cut from silicon carbide, C20H54Si17, heated, 1.5 ps at each temperature, computed

temperature (K),bonds left from before heating,pieces,outcome
300,100%,1,holds its shape
700,100%,1,holds its shape
1100,100%,1,holds its shape
1600,100%,1,holds its shape
2200,100%,1,bends but holds


Stick-man cut from calcium oxide, Ca24O24, heated, 1.5 ps at each temperature

{"temperature (K)": "300", "bonds left from before heating": "100%", "pieces": "1", "outcome": "bends but holds"}
{"temperature (K)": "700", "bonds left from before heating": "92%", "pieces": "1", "outcome": "bends but holds"}
{"temperature (K)": "1100", "bonds left from before heating": "81%", "pieces": "1", "outcome": "rearranges"}
{"temperature (K)": "1600", "bonds left from before heating": "72%", "pieces": "1", "outcome": "rearranges"}
{"temperature (K)": "2200", "bonds left from before heating": "66%", "pieces": "1", "outcome": "loses its order"}